**Reaction enthalpies from bond strengths (calculated, isolated molecules, 298.15 K, bond dissociation enthalpies in kJ/mol, ±2 kJ/mol)**

CS(=O)(=O)CCCN + OO -> NCCO + CS(=O)(=O)CO
Broken: C-C in CS(=O)(=O)CCCN 394.2, O-O in OO 209.5
Formed: C-O in NCCO 404.8, C-O in CS(=O)(=O)CO 406.3
ΔH = 603.7 - 811.1 = -207.4 kJ/mol

CS(=O)(=O)CCCc1ccccc1 + OO -> CS(=O)(=O)CCO + OCc1ccccc1
Broken: C-C in CS(=O)(=O)CCCc1ccccc1 325.2, O-O in OO 209.5
Formed: C-O in CS(=O)(=O)CCO 396.5, C-O in OCc1ccccc1 340.2
ΔH = 534.7 - 736.7 = -202.0 kJ/mol